Tautomeric equilibria (computed, isolated molecules, 298.15 K, machine-learned potential, ±0.5 kcal/mol):

tautomer A	tautomer B	ΔH (A to B) (kcal/mol)	ΔG (A to B) (kcal/mol)
COC(=O)C1CCC(Cl)C1	COC(O)=C1CCC(Cl)C1	26.6	26.2
COC(=O)C1CCC(NC(C)=O)C1	COC(=O)C1CCC(N=C(C)O)C1	15.6	15.2
COC(=O)C1CCC(NC(C)=O)C1	COC(O)=C1CCC(NC(C)=O)C1	29.5	28.0
COC(=O)C1CCC(NC(C)=O)C1	C=C(O)NC1CCC(=C(O)OC)C1	54.2	53.7
COC(=O)C1CCC(NC(C)=O)C1	C=C(O)NC1CCC(C(=O)OC)C1	26.6	27.3
COC(=O)C1CCC([N+](=O)[O-])C1	COC(=O)C1CCC(=[N+]([O-])O)C1	10.8	10.7
COC(=O)C1CCC([N+](=O)[O-])C1	COC(O)=C1CCC([N+](=O)[O-])C1	26.9	26.5
COC(=O)C1CCC([N+](=O)[O-])C1	COC(O)=C1CCC(=[N+]([O-])O)C1	38.5	37.4
COC1CCC(NC(C)=O)C1	COC1CCC(N=C(C)O)C1	14.2	14.8
COC1CCC(NC(C)=O)C1	C=C(O)NC1CCC(OC)C1	26.5	27.3
CS(=O)(=O)C1CCC(C(N)=O)C1	CS(=O)(=O)C1CCC(C(=N)O)C1	13.0	12.5
CS(=O)(=O)C1CCC(C(N)=O)C1	CS(=O)(=O)C1CCC(=C(N)O)C1	23.9	22.7
CSC1CCC(C(N)=O)C1	CSC1CCC(C(=N)O)C1	12.7	12.2
CSC1CCC(C(N)=O)C1	CSC1CCC(=C(N)O)C1	22.8	21.8